Computed geometry and vibrations (isolated molecules, Å, at the energy minimum)

**CS(=O)(=O)[C@]12CNC[C@@H]1C[C@@H](C(F)F)N2, C8H14F2N2O2S**

Harmonic vibrations (cm^-1): 39, 57, 84, 147, 164, 188, 192, 207, 251, 258, 278, 312, 327, 352, 375, 407, 480, 499, 527, 548, 582, 606, 639, 651, 709, 748, 784, 840, 864, 897, 929, 959, 973, 979, 1016, 1031, 1045, 1054, 1082, 1101, 1111, 1159, 1164, 1177, 1188, 1203, 1222, 1245, 1248, 1288, 1318, 1333, 1344, 1352, 1355, 1362, 1370, 1408, 1417, 1427, 1444, 1445, 1454, 1463, 1507, 1536, 1541, 3022, 3033, 3037, 3068, 3072, 3090, 3101, 3103, 3105, 3166, 3176, 3209, 3536, 3587
Zero-point energy: 148.1 kcal/mol
Entropy at 298.15 K (vibrations below 60 cm^-1 counted as 60): 488.2 J/(mol K)
Rotational constants (GHz): 0.968, 0.411, 0.355

29
C8H14F2N2O2S
C -0.29 -2.76 1.37
S -1.12 -1.26 0.94
O -2.37 -1.64 0.32
O -1.16 -0.43 2.12
C -0.24 -0.36 -0.42
C 0.47 -1.38 -1.31
N 1.70 -1.64 -0.53
C 1.99 -0.49 0.38
C 0.94 0.52 -0.04
C 0.31 1.68 0.70
C -1.02 1.83 -0.09
C -1.01 3.02 -1.02
F 0.12 3.03 -1.78
F -1.01 4.17 -0.29
N -1.18 0.60 -0.91
H -0.17 -3.39 0.50
H -0.96 -3.22 2.09
H 0.67 -2.54 1.83
H -0.09 -2.30 -1.47
H 0.64 -0.91 -2.28
H 2.48 -1.82 -1.14
H 1.88 -0.79 1.42
H 3.00 -0.12 0.24
H 1.26 0.91 -1.01
H 0.90 2.59 0.64
H 0.10 1.46 1.74
H -1.86 1.97 0.60
H -1.86 3.04 -1.70
H -2.13 0.25 -0.91

**S=C(Cc1cccs1)OCc1ccc(Cl)cc1, C13H11ClOS2**

Harmonic vibrations (cm^-1): 18, 31, 43, 48, 49, 85, 114, 182, 229, 253, 264, 293, 332, 363, 377, 413, 436, 491, 505, 539, 573, 598, 639, 640, 678, 708, 713, 726, 760, 777, 819, 842, 846, 855, 870, 917, 920, 961, 986, 1022, 1031, 1037, 1062, 1094, 1118, 1124, 1125, 1194, 1197, 1226, 1241, 1261, 1283, 1310, 1316, 1330, 1351, 1394, 1409, 1443, 1472, 1474, 1493, 1532, 1573, 1624, 1649, 3065, 3076, 3133, 3140, 3181, 3184, 3207, 3210, 3214, 3223, 3254
Zero-point energy: 130.3 kcal/mol
Entropy at 298.15 K (vibrations below 60 cm^-1 counted as 60): 534.3 J/(mol K)
Rotational constants (GHz): 0.467, 0.263, 0.198

28
C13H11ClOS2
S 2.63 -0.36 -1.54
C 2.25 -0.63 0.02
C 2.71 0.22 1.17
C 1.54 1.04 1.66
C 0.92 2.07 1.02
C -0.21 2.56 1.71
C -0.44 1.88 2.88
S 0.72 0.65 3.12
O 1.44 -1.59 0.48
C 0.65 -2.32 -0.47
C -0.50 -1.48 -0.97
C -1.21 -0.67 -0.08
C -2.27 0.10 -0.53
C -2.63 0.05 -1.88
Cl -3.95 1.01 -2.44
C -1.93 -0.75 -2.77
C -0.86 -1.51 -2.31
H 3.08 -0.42 1.97
H 3.51 0.87 0.84
H 1.27 2.45 0.07
H -0.83 3.37 1.37
H -1.22 2.05 3.61
H 1.27 -2.66 -1.29
H 0.29 -3.18 0.10
H -0.92 -0.62 0.96
H -2.82 0.74 0.14
H -2.21 -0.77 -3.81
H -0.29 -2.11 -3.01

**c1cc2nnoc2cn1, C5H3N3O**

Harmonic vibrations (cm^-1): 216, 255, 394, 427, 536, 586, 604, 641, 656, 786, 807, 834, 905, 928, 984, 989, 1043, 1183, 1242, 1277, 1306, 1338, 1452, 1482, 1497, 1632, 1650, 3198, 3203, 3231
Zero-point energy: 50.4 kcal/mol
Entropy at 298.15 K (vibrations below 60 cm^-1 counted as 60): 324.1 J/(mol K)
Rotational constants (GHz): 4.178, 1.709, 1.213

12
C5H3N3O
C 0.45 1.33 -1.03
C -0.54 0.39 -1.24
C -0.68 -0.56 -0.24
N -1.54 -1.64 -0.08
N -1.29 -2.22 0.99
O -0.19 -1.55 1.68
C 0.14 -0.54 0.87
C 1.13 0.44 1.00
N 1.26 1.35 0.05
H 0.63 2.11 -1.75
H -1.17 0.41 -2.12
H 1.79 0.49 1.86